## Computed reaction energies (gas phase, 298.15 K, ±2 kJ/mol)

reaction: type | ΔH (kJ/mol)
CCCC(C)C(O)O ⇌ CCCC(C)C=O + O (water): reverse of the hydration of the carbonyl group | 27.0
CC (ethane) + CCCCC=O ⇌ CCCC(C)C=O + C (methane): reverse of the exchange of groups with methane | -15.0
CCCC(C)C=NO + O (water) ⇌ CCCC(C)C=O + NO (hydroxylamine): reverse of the oxime formation | 54.2
CCCC(C)C=NC + O (water) ⇌ CCCC(C)C=O + CN (methylamine): reverse of the imine formation with methylamine | 21.1